# Reaction enthalpies from bond strengths (calculated, isolated molecules, 298.15 K, bond dissociation enthalpies in kJ/mol, machine-learned potential, ±2 kJ/mol)

C=CCC(=O)Nc1cccc(C)c1 + OO → Cc1cccc(O)c1 + C=CCC(=O)NO: ΔH -85 kJ/mol
  broken: C-N in C=CCC(=O)Nc1cccc(C)c1 468, O-O in OO 210
  formed: C-O in Cc1cccc(O)c1 466, N-O in C=CCC(=O)NO 297

COCC(=O)CN(C)C + Cl → COCC(=O)CN(C)CCl + [H][H]: ΔH 42 kJ/mol
  broken: C-H in COCC(=O)CN(C)C 387, Cl-H in Cl 431
  formed: C-Cl in COCC(=O)CN(C)CCl 341, H-H in [H][H] 435

NCCCS + C → CC(CN)CS + [H][H]: ΔH 45 kJ/mol
  broken: C-H in NCCCS 410, C-H in C 438
  formed: C-C in CC(CN)CS 368, H-H in [H][H] 435